## Computed bond lengths and angles (gas phase, atoms numbered as in the SMILES, hydrogens last)

### Cc1nc(CBr)c(C(C)(C)CC(=O)Nc2cnccn2)[nH]1

| bond | length (Å) |
| --- | --- |
| C1-C2 | 1.487 |
| C2:N3 | 1.311 |
| N3:C4 | 1.382 |
| C4-C5 | 1.473 |
| C5-Br6 | 1.983 |
| C4:C7 | 1.378 |
| C7-C8 | 1.508 |
| C8-C9 | 1.532 |
| C8-C10 | 1.527 |
| C8-C11 | 1.559 |
| C11-C12 | 1.510 |
| C12=O13 | 1.220 |
| C12-N14 | 1.369 |
| N14-C15 | 1.396 |
| C15:C16 | 1.404 |
| C16:N17 | 1.331 |
| N17:C18 | 1.334 |
| C18:C19 | 1.387 |
| C19:N20 | 1.331 |
| C7:N21 | 1.379 |
| N21:C2 | 1.361 |
| N20:C15 | 1.330 |

| angle | value (degrees) |
| --- | --- |
| C1-C2-N3 | 126.1 |
| C1-C2-N21 | 123.1 |
| N3-C2-N21 | 110.8 |
| C2-N3-C4 | 105.9 |
| N3-C4-C5 | 118.5 |
| N3-C4-C7 | 110.7 |
| C5-C4-C7 | 130.8 |
| C4-C5-Br6 | 111.7 |
| C4-C7-C8 | 134.7 |
| C4-C7-N21 | 103.9 |
| C8-C7-N21 | 120.7 |
| C7-C8-C9 | 110.2 |
| C7-C8-C10 | 111.6 |
| C7-C8-C11 | 108.8 |

### CC(=O)O[C@H](C=O)/C=C/S(C)(=O)=O

| bond | length (Å) |
| --- | --- |
| C1-C2 | 1.495 |
| C2=O3 | 1.200 |
| C2-O4 | 1.361 |
| O4-C5 | 1.410 |
| C5-C6 | 1.527 |
| C6=O7 | 1.200 |
| C5-C8 | 1.494 |
| C8=C9 | 1.329 |
| C9-S10 | 1.756 |
| S10-C11 | 1.765 |
| S10=O12 | 1.432 |
| S10=O13 | 1.434 |

| angle | value (degrees) |
| --- | --- |
| C1-C2-O3 | 126.7 |
| C1-C2-O4 | 110.6 |
| O3-C2-O4 | 122.7 |
| C2-O4-C5 | 114.5 |
| O4-C5-C6 | 110.8 |
| O4-C5-C8 | 109.8 |
| C6-C5-C8 | 109.2 |
| C5-C6-O7 | 123.3 |
| C5-C8-C9 | 124.2 |
| C8-C9-S10 | 119.4 |
| C9-S10-C11 | 103.1 |
| C9-S10-O12 | 107.5 |
| C9-S10-O13 | 108.3 |
| C11-S10-O12 | 107.9 |

### CC(=O)O[C@H](C=O)/C=C\S(C)(=O)=O

| bond | length (Å) |
| --- | --- |
| C1-C2 | 1.496 |
| C2=O3 | 1.205 |
| C2-O4 | 1.351 |
| O4-C5 | 1.435 |
| C5-C6 | 1.525 |
| C6=O7 | 1.201 |
| C5-C8 | 1.496 |
| C8=C9 | 1.333 |
| C9-S10 | 1.761 |
| S10-C11 | 1.761 |
| S10=O12 | 1.433 |
| S10=O13 | 1.436 |

| angle | value (degrees) |
| --- | --- |
| C1-C2-O3 | 126.2 |
| C1-C2-O4 | 111.2 |
| O3-C2-O4 | 122.6 |
| C2-O4-C5 | 115.5 |
| O4-C5-C6 | 110.7 |
| O4-C5-C8 | 111.5 |
| C6-C5-C8 | 113.0 |
| C5-C6-O7 | 123.4 |
| C5-C8-C9 | 127.3 |
| C8-C9-S10 | 126.3 |
| C9-S10-C11 | 103.7 |
| C9-S10-O12 | 106.3 |
| C9-S10-O13 | 109.3 |
| C11-S10-O12 | 108.3 |

### OCCCC(O)O

| bond | length (Å) |
| --- | --- |
| O1-C2 | 1.428 |
| C2-C3 | 1.516 |
| C3-C4 | 1.528 |
| C4-C5 | 1.525 |
| C5-O6 | 1.421 |
| C5-O7 | 1.394 |

| angle | value (degrees) |
| --- | --- |
| O1-C2-C3 | 113.1 |
| C2-C3-C4 | 116.3 |
| C3-C4-C5 | 116.8 |
| C4-C5-O6 | 107.3 |
| C4-C5-O7 | 114.7 |
| O6-C5-O7 | 111.2 |

### Oc1cc(O)[nH]n1

| bond | length (Å) |
| --- | --- |
| O1-C2 | 1.347 |
| C2:C3 | 1.411 |
| C3:C4 | 1.376 |
| C4-O5 | 1.347 |
| C4:N6 | 1.341 |
| N6:N7 | 1.368 |
| N7:C2 | 1.316 |

| angle | value (degrees) |
| --- | --- |
| O1-C2-C3 | 124.6 |
| O1-C2-N7 | 121.6 |
| C3-C2-N7 | 113.7 |
| C2-C3-C4 | 102.6 |
| C3-C4-O5 | 133.3 |
| C3-C4-N6 | 108.2 |
| O5-C4-N6 | 118.4 |
| C4-N6-N7 | 112.1 |
| N6-N7-C2 | 103.4 |

### C=C[C@H](CC)C[C@H](C=C)C1CC1

| bond | length (Å) |
| --- | --- |
| C1=C2 | 1.332 |
| C2-C3 | 1.499 |
| C3-C4 | 1.532 |
| C4-C5 | 1.522 |
| C3-C6 | 1.534 |
| C6-C7 | 1.535 |
| C7-C8 | 1.500 |
| C8=C9 | 1.332 |
| C7-C10 | 1.514 |
| C10-C11 | 1.499 |
| C11-C12 | 1.505 |
| C12-C10 | 1.503 |

| angle | value (degrees) |
| --- | --- |
| C1-C2-C3 | 125.0 |
| C2-C3-C4 | 110.4 |
| C2-C3-C6 | 109.1 |
| C4-C3-C6 | 111.8 |
| C3-C4-C5 | 113.1 |
| C3-C6-C7 | 115.8 |
| C6-C7-C8 | 109.5 |
| C6-C7-C10 | 111.7 |
| C8-C7-C10 | 110.0 |
| C7-C8-C9 | 124.8 |
| C7-C10-C11 | 119.1 |
| C7-C10-C12 | 120.4 |
| C11-C10-C12 | 60.1 |
| C10-C11-C12 | 60.0 |